Molecules relaxed and distorted: calculated positions (pm); atoms in the order of the SMILES, hydrogens last

## c1ccc(CCCCC2CCC2)cc1

154 zJ higher:
atom x y z
C1 -220.4 -243.2 238.3
C2 -126.0 -337.6 199.1
C3 -61.3 -324.8 76.9
C4 -89.4 -217.9 -8.5
C5 -14.6 -203.0 -138.2
C6 131.5 -161.5 -117.0
C7 148.7 -27.8 -45.5
C8 95.8 91.4 -124.3
C9 122.0 222.9 -54.2
C10 47.5 252.6 78.2
C11 36.7 400.1 33.3
C12 60.7 352.5 -111.6
C13 -184.6 -124.4 31.7
C14 -249.8 -136.7 154.1
H15 -270.8 -252.9 333.5
H16 -103.0 -421.1 263.7
H17 12.0 -398.7 46.9
H18 -16.4 -297.9 -192.2
H19 -65.4 -130.0 -201.3
H20 181.3 -157.3 -214.1
H21 181.7 -239.6 -59.3
H22 254.9 -12.1 -25.4
H23 98.9 -31.8 51.8
H24 -44.5 78.7 -144.3
H25 141.5 92.8 -223.7
H26 229.4 236.6 -39.2
H27 -50.3 204.1 78.4
H28 98.0 231.0 172.1
H29 121.0 458.6 69.9
H30 -55.4 453.5 54.9
H31 122.5 414.0 -176.6
H32 -33.6 330.9 -162.1
H33 -208.1 -41.2 -33.5
H34 -323.3 -63.0 183.5

Relaxed:
atom x y z
C1 -220.4 -243.2 238.3
C2 -126.0 -337.6 199.1
C3 -61.3 -324.8 76.9
C4 -89.4 -217.9 -8.5
C5 -14.6 -203.0 -138.2
C6 131.5 -161.5 -117.0
C7 148.7 -27.8 -45.5
C8 95.8 91.4 -124.3
C9 122.0 222.9 -54.2
C10 47.5 252.6 78.2
C11 36.7 400.1 33.3
C12 60.7 352.5 -111.6
C13 -184.6 -124.4 31.7
C14 -249.8 -136.7 154.1
H15 -270.8 -252.9 333.5
H16 -103.0 -421.1 263.7
H17 12.0 -398.7 46.9
H18 -16.4 -297.9 -192.2
H19 -65.4 -130.0 -201.3
H20 181.3 -157.3 -214.1
H21 181.7 -239.6 -59.3
H22 254.9 -12.1 -25.4
H23 98.9 -31.8 51.8
H24 -12.1 81.7 -139.7
H25 141.5 92.8 -223.7
H26 229.4 236.6 -39.2
H27 -50.3 204.1 78.4
H28 98.0 231.0 172.1
H29 121.0 458.6 69.9
H30 -55.4 453.5 54.9
H31 122.5 414.0 -176.6
H32 -33.6 330.9 -162.1
H33 -208.1 -41.2 -33.5
H34 -323.3 -63.0 183.5

## C[Si](C)(C)CC#CBr

30 zJ higher:
atom x y z
C1 84.0 -135.2 -91.7
Si2 -15.1 -38.2 24.5
C3 -50.4 -140.3 181.4
C4 -179.5 11.2 -52.9
C5 76.0 115.8 75.2
C6 105.9 201.8 -40.2
C7 127.3 266.0 -137.9
Br8 154.7 360.6 -286.1
H9 36.6 -228.9 -128.1
H10 180.4 -166.6 -48.5
H11 106.0 -73.3 -184.7
H12 -110.4 -85.5 257.0
H13 -106.5 -232.9 157.3
H14 45.4 -171.8 229.7
H15 -238.1 70.5 15.2
H16 -239.6 -75.1 -80.8
H17 -159.6 69.0 -140.6
H18 18.6 173.2 148.3
H19 172.2 87.7 124.5

Relaxed:
atom x y z
C1 86.6 -136.7 -94.7
Si2 -18.5 -40.6 25.5
C3 -50.1 -140.5 180.0
C4 -179.0 10.9 -53.9
C5 76.0 115.7 75.5
C6 103.9 199.3 -40.3
C7 123.3 263.0 -141.1
Br8 153.3 359.6 -289.2
H9 35.9 -227.6 -127.4
H10 181.5 -165.9 -49.5
H11 108.6 -76.7 -183.0
H12 -110.0 -84.3 251.9
H13 -104.2 -232.1 156.2
H14 43.2 -168.7 228.8
H15 -240.2 69.1 15.1
H16 -237.1 -76.3 -84.7
H17 -160.2 72.1 -142.2
H18 17.2 171.7 148.5
H19 169.5 87.6 124.6

## COCOCOc1ccccc1

54 zJ higher:
atom x y z
C1 -151.0 214.1 69.3
O2 -189.8 133.8 178.2
C3 -86.6 106.9 267.1
O4 16.4 31.0 208.2
C5 -17.6 -100.5 178.1
O6 -72.0 -109.3 44.3
C7 11.0 -99.6 -61.2
C8 -39.8 -125.0 -183.8
C9 39.6 -119.8 -300.1
C10 169.0 -71.9 -289.4
C11 219.0 -40.9 -164.3
C12 142.1 -51.6 -50.4
H13 -244.0 238.5 16.4
H14 -101.8 302.2 100.0
H15 -85.3 157.4 0.2
H16 -40.5 195.9 303.7
H17 -132.4 50.6 351.1
H18 74.0 -161.6 179.0
H19 -93.5 -140.1 236.2
H20 -140.2 -160.9 -193.3
H21 -4.4 -143.6 -397.0
H22 223.9 -66.7 -380.3
H23 320.9 -3.9 -162.2
H24 185.2 -26.6 46.4

Relaxed:
atom x y z
C1 -152.4 211.4 68.5
O2 -192.2 131.6 178.7
C3 -88.3 105.0 266.3
O4 17.0 29.4 210.1
C5 -18.1 -101.0 173.8
O6 -72.6 -110.8 44.9
C7 12.7 -96.4 -61.1
C8 -41.0 -128.9 -185.6
C9 37.1 -117.6 -299.5
C10 169.1 -74.1 -290.5
C11 221.4 -41.3 -166.2
C12 143.9 -51.4 -50.8
H13 -242.8 237.7 14.7
H14 -102.7 302.4 103.1
H15 -85.2 156.7 2.4
H16 -40.4 197.0 300.5
H17 -132.8 50.7 349.8
H18 72.9 -160.7 180.1
H19 -95.3 -139.9 240.1
H20 -143.5 -162.8 -190.6
H21 -5.0 -143.3 -395.7
H22 230.0 -65.6 -379.3
H23 323.4 -6.4 -158.0
H24 185.2 -21.7 44.4